Relaxed molecules: calculated positions (pm); atoms in no particular order

{"atoms": ["H", "C", "H", "C", "H", "H", "H", "H", "H", "C", "C", "C", "C", "H", "H", "C", "C", "H", "F", "H", "C", "C", "C", "H", "H", "C"],
 "positions": [[-214.2, -197.3, -5.9], [110.1, -109.3, 29.0], [-6.0, 376.5, -20.3], [91.4, -339.3, -40.5], [172.0, -25.1, 57.2], [68.6, 105.2, -139.1], [-192.2, 10.0, 110.8], [-109.1, -411.8, -66.7], [277.6, -238.7, -5.2], [48.7, 229.9, 123.5], [-128.4, 119.4, -60.0], [169.8, -230.1, -5.8], [51.6, 283.5, -16.7], [-29.3, 232.6, -211.5], [102.6, 285.8, 199.0], [-106.4, -206.5, -5.5], [-28.6, -95.9, 29.2], [153.8, 310.7, -43.6], [-190.2, 40.5, -156.4], [-200.7, 196.5, -32.1], [-96.9, 35.1, 63.6], [-47.2, -327.3, -40.1], [-17.1, 119.5, 159.5], [-13.6, 86.1, 262.4], [137.7, -433.2, -67.3], [-4.5, 183.4, -117.6]]}

SMILES: F[C@@H]1CCC=C[C@@H]1c1ccccc1

{"atoms": ["C", "H", "F", "C", "H", "C", "O", "H", "H", "H", "H", "C", "F", "H", "H", "H", "H", "H", "F", "C", "C", "C"],
 "positions": [[8.7, -153.0, 126.3], [190.4, -37.8, 170.1], [-54.7, -173.2, -256.4], [18.2, 234.4, -100.2], [110.3, 248.2, 94.4], [-145.0, -175.7, -157.4], [-130.7, -73.9, -72.2], [75.3, 316.2, -143.7], [75.9, -86.8, -72.0], [-78.9, 273.3, -69.7], [60.2, -248.4, 119.5], [15.3, 57.6, 79.8], [-265.3, -169.0, -211.5], [189.7, 136.1, -14.2], [-88.7, -166.8, 172.8], [64.3, -8.0, 291.1], [0.6, 160.3, -178.3], [-82.3, 90.5, 116.4], [-132.3, -295.0, -97.9], [82.9, -31.6, 186.8], [-5.8, -70.0, -1.7], [91.7, 172.5, 17.9]]}

SMILES: CC[C@@H]1CC[C@H]1OC(F)(F)F

{"atoms": ["N", "H", "C", "O", "H", "H", "H", "H", "C", "C", "C", "H", "C", "N", "N", "C", "H", "C", "H", "H", "C", "H", "C", "H", "C", "C", "C", "C", "H", "H"],
 "positions": [[-419.5, 40.7, 125.9], [206.9, -338.9, -320.3], [102.3, 70.8, -189.0], [194.2, 67.2, 283.0], [119.4, 2.7, -391.7], [-179.3, 42.4, 362.4], [66.9, 168.7, -218.6], [-146.1, 94.8, -62.2], [117.2, 41.1, -53.8], [-140.8, 71.7, 152.6], [-358.8, 33.9, 245.0], [-423.5, 16.3, 330.0], [162.9, -86.1, -19.3], [55.5, 50.2, 278.0], [212.4, -243.0, -350.4], [192.6, -180.3, -116.8], [-390.4, 67.8, -75.6], [5.8, 88.2, 165.9], [30.2, 226.5, 7.1], [178.5, 185.8, 92.5], [177.1, -150.0, -252.2], [228.5, -278.3, -87.8], [-202.9, 79.1, 28.2], [214.8, 37.0, 371.7], [-222.3, 48.5, 263.6], [131.6, -23.0, -287.3], [86.2, 144.6, 52.1], [-340.9, 62.8, 20.5], [175.7, -111.7, 84.9], [165.6, -229.7, -438.5]]}

SMILES: Nc1ccc(C/C(=N\O)c2ccncc2)cc1

{"atoms": ["H", "N", "H", "H", "H", "C", "H", "C", "C", "C", "H", "C", "C", "O", "H", "H", "H", "O", "C", "H", "H", "O"],
 "positions": [[208.6, 149.3, -336.2], [130.9, 127.0, -276.7], [98.8, 32.1, -267.6], [-195.9, 30.5, 47.9], [-63.3, -433.7, 168.1], [-59.8, -223.8, 189.7], [-103.3, -375.0, 329.3], [-79.1, -111.4, 150.0], [-18.2, 177.3, -88.7], [8.4, 45.7, -16.2], [25.6, 350.0, -24.8], [94.7, 217.4, -184.1], [-39.4, -358.3, 242.8], [-34.2, 279.8, 5.4], [107.5, 49.3, 30.1], [64.0, -372.3, 273.7], [1.0, -141.2, -66.5], [143.9, 328.9, -174.4], [-96.5, 21.9, 92.2], [-109.4, 164.3, -148.0], [-87.2, 99.2, 168.3], [3.2, -57.5, -114.0]]}

SMILES: CC#CC[C@@H](O)[C@@H](O)C(N)=O

{"atoms": ["C", "C", "C", "H", "H", "H", "H", "H", "C", "H", "C", "N", "H", "Cl", "H", "C", "O", "O", "C", "H", "C", "H", "C", "S", "C", "C", "C"],
 "positions": [[-178.6, 60.1, -113.4], [154.6, 175.5, -67.3], [-83.4, -36.3, 99.4], [-112.4, -186.7, -202.7], [-245.3, 20.7, -190.1], [146.6, 404.1, 178.4], [-13.0, 81.7, -250.1], [205.2, 100.6, -126.3], [-24.2, -276.2, -29.7], [5.0, -127.5, 274.0], [23.6, 209.3, -87.3], [73.5, -364.9, 177.6], [-0.5, -370.3, -76.9], [-152.2, 266.4, -286.4], [317.5, 236.6, 69.9], [214.8, 248.1, 39.1], [97.2, -468.3, 117.0], [100.8, -345.1, 295.1], [127.8, 335.4, 97.6], [-105.7, 57.2, 149.1], [-70.7, 144.3, -182.2], [-237.2, 124.8, -48.2], [-116.6, -52.4, -35.2], [-26.8, 330.7, 23.8], [-86.3, -173.0, -98.6], [7.4, -256.6, 103.8], [-21.4, -138.3, 170.0]]}

SMILES: O=[N+]([O-])c1ccc(C[C@@H](Cl)c2cccs2)cc1

{"atoms": ["H", "H", "H", "C", "C", "C", "N", "C", "H", "O", "C", "N", "N", "H", "O", "H", "H"],
 "positions": [[-178.6, 179.2, 131.7], [-42.1, -96.2, -195.0], [125.5, -257.5, -124.1], [33.1, -63.4, -123.4], [-30.9, 32.7, -28.0], [207.0, -146.8, 32.1], [-69.7, 161.9, -94.8], [92.3, -183.8, -51.0], [17.2, -230.1, 12.7], [-35.8, 266.1, -41.3], [-118.4, 103.7, 182.1], [299.0, -116.1, 94.8], [-53.9, 9.4, 92.5], [-40.6, 153.8, 239.5], [-133.9, 151.5, -198.3], [110.0, -11.0, -180.4], [-180.1, 46.8, 251.0]]}

SMILES: C/N=C(/CCC#N)[N+](=O)[O-]

{"atoms": ["H", "C", "H", "C", "O", "H", "O", "H", "F", "H", "C", "H", "Br", "H", "C", "F"],
 "positions": [[-67.7, 163.0, -33.7], [-75.5, 54.4, -40.6], [-158.5, 21.6, 21.7], [53.2, -10.8, 6.3], [-6.9, -9.1, 239.6], [-30.4, -99.9, 216.5], [31.5, -151.0, 4.1], [116.2, -193.8, 20.5], [-7.1, 66.6, -264.8], [100.2, 139.5, 158.3], [86.2, 32.5, 148.5], [-115.9, -87.3, -202.0], [266.2, -43.2, 190.8], [135.5, 17.3, -59.4], [-105.9, 19.4, -183.7], [-221.1, 80.5, -221.9]]}

SMILES: O[C@@H](Br)[C@@H](O)CC(F)F

{"atoms": ["C", "H", "S", "C", "C", "H", "C", "H", "H", "H", "H", "H", "H", "H", "H", "H", "C", "C", "O", "H", "C", "C", "H", "C", "C", "N"],
 "positions": [[-58.1, 176.4, 216.7], [-43.6, 227.4, 311.2], [149.5, 292.7, 84.7], [-181.3, 155.0, 170.6], [41.6, -336.5, -178.9], [-199.5, 106.9, 75.5], [-147.7, -304.8, -66.0], [243.4, -141.3, -159.0], [22.3, 267.9, -117.9], [-267.4, 186.4, 227.8], [-128.1, -484.5, -185.9], [-68.2, 359.2, 5.6], [237.0, 61.7, -35.5], [-243.6, -303.0, -17.6], [-27.9, -21.6, 60.2], [66.2, 436.2, -81.4], [68.8, 140.5, 146.1], [50.0, -218.5, -110.8], [-66.4, -198.1, -41.0], [118.2, -377.9, -242.1], [154.3, -119.8, -102.0], [151.3, -4.3, -32.2], [141.4, 104.5, 220.0], [-86.7, -392.1, -149.5], [29.4, 342.9, -39.6], [45.4, 44.8, 40.9]]}

SMILES: C=C[C@@H](N/C=C\c1ccco1)SC